**Computed geometry and vibrations (isolated molecules, Å, at the energy minimum)**

**CC(C)[C@@H]1CC(F)(F)S[C@@H](/N=C\[C@H]2CCCNC[C@@H]3CC[C@H]32)O1, C17H28F2N2OS**

Harmonic vibrations (cm^-1): 9, 29, 32, 49, 51, 78, 90, 111, 126, 159, 174, 182, 203, 219, 234, 234, 261, 267, 281, 299, 309, 325, 338, 363, 393, 394, 415, 429, 441, 448, 458, 465, 497, 533, 558, 564, 573, 610, 631, 693, 700, 722, 751, 773, 827, 828, 850, 862, 886, 889, 911, 931, 937, 946, 955, 972, 977, 980, 985, 1007, 1022, 1035, 1039, 1068, 1078, 1087, 1099, 1114, 1125, 1142, 1146, 1149, 1168, 1180, 1188, 1192, 1210, 1213, 1215, 1222, 1244, 1261, 1264, 1266, 1273, 1282, 1284, 1309, 1314, 1316, 1331, 1341, 1344, 1356, 1363, 1376, 1381, 1388, 1391, 1399, 1403, 1406, 1419, 1420, 1426, 1428, 1468, 1484, 1486, 1488, 1490, 1495, 1499, 1501, 1511, 1513, 1515, 1524, 1707, 2926, 3012, 3024, 3025, 3032, 3033, 3035, 3041, 3047, 3055, 3055, 3058, 3061, 3064, 3066, 3068, 3073, 3077, 3081, 3086, 3103, 3109, 3113, 3120, 3127, 3132, 3140, 3570
Zero-point energy: 1160 kJ/mol
Entropy at 298.15 K (vibrations below 60 cm^-1 counted as 60): 656.8 J/(mol K)
Rotational constants (GHz): 0.430, 0.128, 0.106

51
CC(C)[C@@H]1CC(F)(F)S[C@@H](/N=C\[C@H]2CCCNC[C@@H]3CC[C@H]32)O1 C17H28F2N2OS
H -4.815 -1.422 -0.892
H 4.001 1.025 0.714
H 1.718 4.459 -0.795
S -0.722 2.722 -0.499
C -0.361 -0.565 -0.784
H 2.342 1.628 -1.761
H -0.876 -3.305 0.227
H -1.996 -1.218 2.142
H -2.470 -2.144 -1.094
C 0.135 -1.539 1.981
H -4.380 -0.236 0.320
H 4.503 0.644 -0.933
C -1.284 -1.482 1.359
C 0.237 3.396 -1.872
H 0.914 -1.385 1.235
H -4.281 -4.303 0.770
H 3.877 3.440 0.124
H 4.288 4.208 -2.193
H 0.184 1.179 1.041
H 2.145 4.015 -2.463
H 5.558 1.601 0.107
C -1.242 -3.025 1.217
H 0.737 -3.719 2.077
H -2.798 -0.504 -1.617
H -2.721 -3.632 2.619
C -2.726 -1.145 -0.735
F 0.166 2.587 -2.963
C -4.292 -2.277 0.996
C 4.519 1.413 -0.159
C 3.864 2.690 -0.673
H -5.363 -2.457 1.104
C 1.682 3.665 -1.540
H -1.811 0.393 0.450
H -2.246 -4.890 1.476
C 0.508 1.450 0.036
H 4.553 2.543 -2.722
C -0.095 -3.041 2.253
N -3.621 -3.544 0.698
H -0.485 -3.211 3.257
N 0.545 0.325 -0.867
C -2.481 -3.827 1.561
C 2.404 2.429 -1.019
C -1.567 -0.619 0.119
C 4.636 3.227 -1.874
H 0.333 -0.895 2.836
O 1.780 1.986 0.189
F -0.380 4.555 -2.227
C -4.104 -1.212 -0.091
H 5.692 3.318 -1.625
H -3.952 -1.897 1.964
H -0.252 -1.406 -1.470

**C=C(CN)c1onnc1O, C5H7N3O2**

Harmonic vibrations (cm^-1): 61, 142, 164, 243, 259, 336, 345, 380, 437, 508, 594, 631, 667, 716, 728, 765, 778, 866, 922, 931, 958, 1002, 1034, 1068, 1129, 1186, 1222, 1268, 1314, 1400, 1409, 1452, 1467, 1517, 1556, 1639, 1653, 1688, 3037, 3083, 3160, 3237, 3257, 3499, 3584
Zero-point energy: 343 kJ/mol
Entropy at 298.15 K (vibrations below 60 cm^-1 counted as 60): 382.9 J/(mol K)
Rotational constants (GHz): 2.124, 1.267, 0.823

17
C=C(CN)c1onnc1O C5H7N3O2
H 1.487 0.437 -1.191
C -0.907 0.624 0.224
N -2.876 0.816 -0.758
O -1.331 -0.493 -1.933
C 0.452 0.368 0.671
H 0.806 -2.169 -0.051
H 1.591 -1.931 -1.458
H 1.872 0.497 2.219
C -1.629 0.260 -0.879
N 0.918 -1.523 -0.822
H 0.178 1.131 2.623
C 1.407 -0.226 -0.327
H -0.538 -1.027 -1.678
O -1.722 1.376 0.995
H 2.392 -0.293 0.137
N -2.953 1.471 0.317
C 0.853 0.681 1.911

**COC(=O)c1cc(N(C)C)on1, C7H10N2O3**

Harmonic vibrations (cm^-1): 40, 60, 98, 109, 141, 160, 182, 193, 231, 242, 302, 333, 367, 418, 475, 548, 625, 638, 710, 749, 809, 820, 938, 943, 979, 1022, 1038, 1089, 1131, 1133, 1178, 1186, 1216, 1232, 1265, 1324, 1386, 1452, 1467, 1472, 1498, 1499, 1504, 1507, 1509, 1515, 1523, 1543, 1656, 1784, 3000, 3007, 3067, 3102, 3112, 3145, 3149, 3167, 3185, 3304
Zero-point energy: 457 kJ/mol
Entropy at 298.15 K (vibrations below 60 cm^-1 counted as 60): 460.4 J/(mol K)
Rotational constants (GHz): 2.927, 0.448, 0.393

22
COC(=O)c1cc(N(C)C)on1 C7H10N2O3
C -0.379 0.579 -3.421
C -0.248 -0.270 2.465
O 0.722 -0.811 2.936
C 0.663 -0.171 0.066
H -2.239 0.032 4.950
N -1.386 0.708 0.539
H -1.132 -1.342 4.668
C -1.283 -0.273 4.542
H 0.131 0.921 -4.317
H -1.149 1.296 -3.160
H 1.568 -1.369 -2.669
O -1.090 0.873 -0.819
C 1.780 -0.294 -2.644
H 2.545 -0.103 -1.896
C -0.335 0.096 1.031
C 0.127 0.356 -1.076
H -0.469 0.262 5.024
N 0.598 0.490 -2.347
O -1.340 0.061 3.151
H 1.601 -0.667 0.218
H -0.849 -0.388 -3.627
H 2.164 0.013 -3.614

**CCC/N=C\CCN, C6H14N2**

Harmonic vibrations (cm^-1): 43, 64, 104, 144, 221, 226, 269, 296, 312, 407, 433, 537, 615, 774, 818, 846, 883, 895, 928, 944, 960, 990, 1087, 1113, 1119, 1131, 1168, 1172, 1236, 1280, 1306, 1334, 1352, 1374, 1402, 1412, 1421, 1426, 1483, 1489, 1492, 1507, 1520, 1521, 1661, 1713, 2976, 3019, 3031, 3042, 3052, 3069, 3070, 3084, 3086, 3109, 3115, 3131, 3496, 3585
Zero-point energy: 528 kJ/mol
Entropy at 298.15 K (vibrations below 60 cm^-1 counted as 60): 405.5 J/(mol K)
Rotational constants (GHz): 3.029, 1.235, 0.996

22
CCC/N=C\CCN C6H14N2
H -2.206 1.186 -0.300
H -0.556 -1.275 2.017
H 0.524 -0.246 -2.550
C 1.040 1.387 -1.175
H -1.841 -2.480 1.916
H -0.783 -2.209 0.533
C 2.310 0.829 -0.539
H 0.528 2.028 -0.462
C 0.158 0.267 -1.659
H 2.966 1.656 -0.271
H -2.767 -0.164 1.648
H 2.813 -0.236 1.134
H 1.316 1.992 -2.041
H 2.841 0.218 -1.279
H -2.999 -1.102 0.178
N 1.974 0.105 0.685
C -1.303 -1.717 1.355
C -2.244 -0.648 0.821
C -1.503 0.416 0.026
H 1.410 -0.708 0.467
N -0.925 -0.184 -1.172
H -0.753 0.888 0.665

**C[C@@H]1CNc2ccc(S(N)(=O)=O)cc21, C9H12N2O2S**

Harmonic vibrations (cm^-1): 15, 72, 114, 130, 133, 180, 226, 232, 259, 283, 363, 368, 402, 421, 459, 491, 511, 540, 554, 566, 623, 627, 665, 734, 758, 796, 836, 875, 909, 917, 919, 963, 971, 1036, 1064, 1096, 1102, 1130, 1140, 1150, 1179, 1202, 1231, 1277, 1287, 1311, 1329, 1343, 1383, 1405, 1418, 1447, 1472, 1504, 1508, 1512, 1532, 1590, 1637, 1660, 2991, 3018, 3038, 3110, 3114, 3120, 3192, 3197, 3215, 3535, 3603, 3649
Zero-point energy: 548 kJ/mol
Entropy at 298.15 K (vibrations below 60 cm^-1 counted as 60): 469.7 J/(mol K)
Rotational constants (GHz): 1.360, 0.373, 0.315

26
C[C@@H]1CNc2ccc(S(N)(=O)=O)cc21 C9H12N2O2S
S -2.418 -1.501 1.679
N 2.612 0.024 -0.944
C -0.895 -1.102 0.914
C 0.144 -2.025 0.937
H -3.167 -0.173 3.279
O -2.430 -2.911 1.912
H 2.921 1.872 -1.933
C -0.116 2.318 -1.957
C 2.144 1.124 -1.799
H -0.011 -2.980 1.416
C 0.447 0.430 -0.322
C 1.498 -0.497 -0.298
H -1.590 0.827 0.253
H 2.169 -2.448 0.337
H 0.318 3.161 -2.495
H 1.254 2.394 -0.307
H 3.233 -0.643 -1.372
O -3.464 -0.846 0.958
C -0.756 0.139 0.280
C 1.361 -1.729 0.328
C 0.914 1.667 -1.052
H -0.494 1.602 -2.686
H 1.833 0.752 -2.783
N -2.344 -0.741 3.142
H -0.961 2.691 -1.380
H -2.203 -1.403 3.892

**NS(=O)(=O)[C@]12CCC[C@H]1CCC2, C8H15NO2S**

Harmonic vibrations (cm^-1): 70, 92, 156, 180, 191, 216, 267, 291, 324, 357, 401, 418, 434, 521, 537, 571, 586, 600, 661, 727, 828, 835, 851, 887, 900, 930, 937, 945, 961, 986, 1014, 1035, 1068, 1085, 1090, 1102, 1162, 1168, 1180, 1213, 1222, 1251, 1267, 1284, 1304, 1324, 1333, 1341, 1350, 1357, 1365, 1372, 1391, 1489, 1490, 1493, 1499, 1510, 1516, 1593, 3028, 3038, 3041, 3051, 3058, 3065, 3080, 3101, 3104, 3106, 3109, 3118, 3121, 3536, 3646
Zero-point energy: 614 kJ/mol
Entropy at 298.15 K (vibrations below 60 cm^-1 counted as 60): 430.5 J/(mol K)
Rotational constants (GHz): 1.263, 0.822, 0.676

27
NS(=O)(=O)[C@]12CCC[C@H]1CCC2 C8H15NO2S
H -2.453 -1.815 0.211
H -1.117 -0.940 2.106
H 1.365 -0.486 1.537
C -0.731 0.943 1.111
C -0.681 -0.838 -0.617
H -1.335 1.764 0.722
C 0.141 0.350 -0.008
C -1.656 -0.212 1.494
C 1.469 -0.263 0.472
H -0.080 -2.514 0.610
S 0.434 1.551 -1.289
H 0.613 3.616 -0.496
N 1.185 2.784 -0.485
H 2.313 0.417 0.362
H -2.723 -0.171 -0.374
H 2.102 2.950 -0.874
H 2.311 -2.258 0.146
H 0.020 -2.851 -1.115
C 0.182 -2.083 -0.360
O 1.384 1.010 -2.214
H -2.525 0.117 2.063
H 1.964 -1.339 -1.325
O -0.833 2.039 -1.743
H -0.827 -0.708 -1.689
C -2.013 -0.821 0.139
C 1.614 -1.562 -0.317
H -0.124 1.321 1.932